**Computed reaction enthalpies from bond strengths (gas phase, 298.15 K, bond dissociation enthalpies in kcal/mol, ±0.6 kcal/mol)**

CCc1cccc(OCC(C)C)c1 + O (water) -> CC(C)COO + CCc1ccccc1 (ethylbenzene): ΔH 64.2 kcal/mol
  broken: O-C in CCc1cccc(OCC(C)C)c1 101.8, O-H in O (water) 118.6
  formed: O-O in CC(C)COO 43.8, C-H in CCc1ccccc1 (ethylbenzene) 112.4

CCc1cccc(OCC(N)=O)c1 + C (methane) -> CC (ethane) + Cc1cccc(OCC(N)=O)c1: ΔH 2.8 kcal/mol
  broken: C-C in CCc1cccc(OCC(N)=O)c1 77.6, C-H in C (methane) 104.7
  formed: C-C in CC (ethane) 90.0, C-H in Cc1cccc(OCC(N)=O)c1 89.5

CCc1cccc(OCN)c1 + Br (hydrogen bromide) -> NCBr + CCc1cccc(O)c1: ΔH -3.4 kcal/mol
  broken: C-O in CCc1cccc(OCN)c1 64.7, Br-H in Br (hydrogen bromide) 87.2
  formed: C-Br in NCBr 68.1, O-H in CCc1cccc(O)c1 87.2

CN(C)COc1cccc(C(=O)O)c1 + CCl (chloromethane) -> COc1cccc(C(=O)O)c1 + CN(C)CCl: ΔH -0.5 kcal/mol
  broken: O-C in CN(C)COc1cccc(C(=O)O)c1 64.8, C-Cl in CCl (chloromethane) 83.6
  formed: O-C in COc1cccc(C(=O)O)c1 67.0, C-Cl in CN(C)CCl 81.9